Bond lengths and angles of CC(=O)Nc1ccc(Br)[nH]1 (calculated, isolated molecules, atoms numbered as in the SMILES, hydrogens last)

bond: length (Å)
C1-C2: 1.506
C2=O3: 1.222
C2-N4: 1.362
N4-C5: 1.397
C5:C6: 1.373
C6:C7: 1.425
C7:C8: 1.368
C8-Br9: 1.860
C8:N10: 1.368
N10:C5: 1.363
C1-H11: 1.088
C1-H12: 1.088
C1-H13: 1.086
N4-H14: 1.003
C6-H15: 1.076
C7-H16: 1.075
N10-H17: 1.009

angle: value (degrees)
C1-C2-O3: 122.0
C1-C2-N4: 115.4
O3-C2-N4: 122.6
C2-N4-C5: 125.5
N4-C5-C6: 129.3
N4-C5-N10: 121.5
C6-C5-N10: 109.2
C5-C6-C7: 106.6
C6-C7-C8: 106.7
C7-C8-Br9: 130.4
C7-C8-N10: 109.2
Br9-C8-N10: 120.4
C8-N10-C5: 108.2